Conformers, calculated (gas phase, atoms numbered as in the SMILES, hydrogens last, ±0.4 kJ/mol):

CC(=O)N[C@H]1CCC[C@@](CSc2ncncn2)(C(C)=O)[C@H]1C(=O)O:

conformer: shape | energy above the lowest (kJ/mol)
- 1: C1-C2-N4-C5 178°; C2-N4-C5-C6 141°; C8-C9-C10-S11 -176°; C9-C10-S11-C12 119°; C10-S11-C12-N13 8°; N4 on C5 equatorial; C10 on C9 axial; C18 on C9 equatorial; C22 on C21 axial; hydrogen bond O24-H···O20 1.77 Å | 0.00
- 2: C1-C2-N4-C5 170°; C2-N4-C5-C6 160°; C8-C9-C10-S11 71°; C9-C10-S11-C12 -104°; C10-S11-C12-N13 -4°; N4 on C5 equatorial; C10 on C9 axial; C18 on C9 equatorial; C22 on C21 axial | 3.04
- 3: C1-C2-N4-C5 180°; C2-N4-C5-C6 132°; C8-C9-C10-S11 -172°; C9-C10-S11-C12 -94°; C10-S11-C12-N13 177°; N4 on C5 equatorial; C10 on C9 axial; C18 on C9 equatorial; C22 on C21 axial; hydrogen bond O24-H···O20 1.79 Å | 5.64
- 4: C1-C2-N4-C5 -180°; C2-N4-C5-C6 87°; C8-C9-C10-S11 -167°; C9-C10-S11-C12 -96°; C10-S11-C12-N13 177°; N4 on C5 equatorial; C10 on C9 axial; C18 on C9 equatorial; C22 on C21 axial | 12.63
- 5: C1-C2-N4-C5 -14°; C2-N4-C5-C6 155°; C8-C9-C10-S11 -171°; C9-C10-S11-C12 -90°; C10-S11-C12-N13 175°; N4 on C5 equatorial; C10 on C9 axial; C18 on C9 equatorial; C22 on C21 axial | 15.24

CC(=O)N[C@H]1CCC[C@@H](Cl)C[C@H]1[C@H](N)Cl:

- 1: C1-C2-N4-C5 174°; C2-N4-C5-C6 73°; C11-C12-C13-N14 47°; C12-C13-N14-H32 175°; hydrogen bond N4-H···N14 2.12 Å | 0.00
- 2: C1-C2-N4-C5 171°; C2-N4-C5-C6 75°; C11-C12-C13-N14 47°; C12-C13-N14-H32 174°; hydrogen bond N4-H···N14 2.13 Å | 0.37
- 3: C1-C2-N4-C5 176°; C2-N4-C5-C6 151°; C11-C12-C13-N14 -60°; C12-C13-N14-H32 -60° | 3.00
- 4: C1-C2-N4-C5 178°; C2-N4-C5-C6 151°; C11-C12-C13-N14 68°; C12-C13-N14-H32 -63° | 6.14
- 5: C1-C2-N4-C5 -169°; C2-N4-C5-C6 93°; C11-C12-C13-N14 70°; C12-C13-N14-H32 -60° | 7.13

CC(=O)N[C@H]1CCC[C@H](/N=C/c2cccs2)N1:

- 1: C1-C2-N4-C5 -179°; C2-N4-C5-C6 173°; C8-C9-N10-C11 -112°; N10-C11-C12-C13 -1°; N4 on C5 axial; N10 on C9 equatorial | 0.00
- 2: C1-C2-N4-C5 178°; C2-N4-C5-C6 175°; C8-C9-N10-C11 122°; N10-C11-C12-C13 -2°; N4 on C5 axial; N10 on C9 equatorial | 3.14
- 3: C1-C2-N4-C5 -177°; C2-N4-C5-C6 87°; C8-C9-N10-C11 -106°; N10-C11-C12-C13 0°; N4 on C5 axial; N10 on C9 equatorial | 10.82
- 4: C1-C2-N4-C5 169°; C2-N4-C5-C6 73°; C8-C9-N10-C11 168°; N10-C11-C12-C13 -180°; N4 on C5 equatorial; N10 on C9 axial | 13.64
- 5: C1-C2-N4-C5 -174°; C2-N4-C5-C6 -71°; C8-C9-N10-C11 168°; N10-C11-C12-C13 1°; N4 on C5 equatorial; N10 on C9 axial; hydrogen bond N17-H···O3 2.21 Å | 15.10

CC(=O)N[C@H]1CCC[C@H](/N=C\c2cccs2)N1:

- 1: C1-C2-N4-C5 -177°; C2-N4-C5-C6 87°; C8-C9-N10-C11 93°; N10-C11-C12-C13 -18°; N4 on C5 equatorial; N10 on C9 axial | 0.00
- 2: C1-C2-N4-C5 176°; C2-N4-C5-C6 174°; C8-C9-N10-C11 155°; N10-C11-C12-C13 81°; N4 on C5 equatorial; N10 on C9 axial | 1.64
- 3: C1-C2-N4-C5 177°; C2-N4-C5-C6 80°; C8-C9-N10-C11 89°; N10-C11-C12-C13 -17°; N4 on C5 axial; N10 on C9 equatorial | 12.84
- 4: C1-C2-N4-C5 168°; C2-N4-C5-C6 73°; C8-C9-N10-C11 149°; N10-C11-C12-C13 31°; N4 on C5 equatorial; N10 on C9 axial | 14.50
- 5: C1-C2-N4-C5 -179°; C2-N4-C5-C6 172°; C8-C9-N10-C11 -67°; N10-C11-C12-C13 -18°; N4 on C5 axial; N10 on C9 equatorial | 17.12

CC(=O)N[C@H]1CCC[C@@H](/N=C/c2cccs2)N1:

- 1: C1-C2-N4-C5 -178°; C2-N4-C5-C6 84°; C8-C9-N10-C11 -115°; N10-C11-C12-C13 178°; N4 on C5 axial; N10 on C9 axial; hydrogen bond N4-H···N10 2.12 Å | 0.00
- 2: C1-C2-N4-C5 171°; C2-N4-C5-C6 73°; C8-C9-N10-C11 -115°; N10-C11-C12-C13 180°; N4 on C5 equatorial; N10 on C9 equatorial | 21.28
- 3: C1-C2-N4-C5 169°; C2-N4-C5-C6 74°; C8-C9-N10-C11 -115°; N10-C11-C12-C13 179°; N4 on C5 equatorial; N10 on C9 equatorial | 21.36
- 4: C1-C2-N4-C5 171°; C2-N4-C5-C6 73°; C8-C9-N10-C11 -117°; N10-C11-C12-C13 -2°; N4 on C5 equatorial; N10 on C9 equatorial | 27.77
- 5: C1-C2-N4-C5 172°; C2-N4-C5-C6 72°; C8-C9-N10-C11 -112°; N10-C11-C12-C13 -1°; N4 on C5 equatorial; N10 on C9 equatorial | 27.78

CC(=O)N[C@H]1CCC[C@@H](/N=C\c2cccs2)N1:

- 1: C1-C2-N4-C5 177°; C2-N4-C5-C6 149°; C8-C9-N10-C11 -156°; N10-C11-C12-C13 178°; N4 on C5 equatorial; N10 on C9 equatorial | 0.00
- 2: C1-C2-N4-C5 172°; C2-N4-C5-C6 74°; C8-C9-N10-C11 -149°; N10-C11-C12-C13 -30°; N4 on C5 equatorial; N10 on C9 equatorial | 6.86
- 3: C1-C2-N4-C5 171°; C2-N4-C5-C6 73°; C8-C9-N10-C11 -93°; N10-C11-C12-C13 20°; N4 on C5 equatorial; N10 on C9 equatorial | 9.55
- 4: C1-C2-N4-C5 11°; C2-N4-C5-C6 92°; C8-C9-N10-C11 -86°; N10-C11-C12-C13 -178°; N4 on C5 equatorial; N10 on C9 equatorial | 12.40
- 5: C1-C2-N4-C5 -12°; C2-N4-C5-C6 165°; C8-C9-N10-C11 -97°; N10-C11-C12-C13 25°; N4 on C5 equatorial; N10 on C9 equatorial | 14.61